**Reaction enthalpies from bond strengths, computed (gas phase, 298.15 K, bond dissociation enthalpies in kcal/mol, ±0.6 kcal/mol)**

CC1CC(c2ccccc2)CO1 + [H][H] -> C + c1ccc(C2CCOC2)cc1; broken C-C in CC1CC(c2ccccc2)CO1 86.4, H-H in [H][H] 104.1; formed C-H in C 104.7, C-H in c1ccc(C2CCOC2)cc1 93.6; ΔH 190.5 - 198.3 = -7.8 kcal/mol

CN(C)c1ccc2ccc(N(C)C)nc2c1 + [H][H] -> CN(C)c1ccc2cccnc2c1 + CNC; broken C-N in CN(C)c1ccc2ccc(N(C)C)nc2c1 95.2, H-H in [H][H] 104.1; formed C-H in CN(C)c1ccc2cccnc2c1 105.7, N-H in CNC 93.8; ΔH 199.3 - 199.5 = -0.2 kcal/mol